Conformers of C1NC[C@@H]2CNS[C@H]2N1, calculated (gas phase, atoms numbered as in the SMILES, hydrogens last, ±0.4 kJ/mol):

{"conformer": "1", "shape": "C5 on C4 equatorial; S7 on C8 equatorial", "delta_e_kj_per_mol": 0.00}
{"conformer": "2", "shape": "differs in other angles", "delta_e_kj_per_mol": 22.74}
{"conformer": "3", "shape": "differs in other angles", "delta_e_kj_per_mol": 22.92}
{"conformer": "4", "shape": "differs in other angles", "delta_e_kj_per_mol": 28.83}
{"conformer": "5", "shape": "differs in other angles", "delta_e_kj_per_mol": 35.63}